# Heats of reaction (calculated, gas phase, 298.15 K, ±3 kJ/mol)

reaction: reaction enthalpy (kJ/mol); ΔG (kJ/mol)
CSc1nc(NC(C)=O)cs1 + C → CC + CSc1nc(NC=O)cs1: 37.5; 37.0
CSc1nc(NC(C)=O)cs1 + O[N+](=O)[O-] → CSc1nc(NC(C)=O)c([N+](=O)[O-])s1 + O: -102.3; -92.5
CSc1nc(NC(C)=O)cs1 + ClCl → CSc1nc(NC(=O)CCl)cs1 + Cl: -111.0; -106.2
CSc1nc(NC(C)=O)cs1 + OO → CC(=O)Nc1csc(S(C)=O)n1 + O: -199.1; -192.3
CSc1nc(NC(C)=O)cs1 + O → CC(=O)O + CSc1nc(N)cs1: 16.3; 10.2
CSc1nc(NC(C)=O)cs1 + ClCl → CSc1nc(NC(C)=O)c(Cl)s1 + Cl: -84.4; -80.8
CSc1nc(NC(C)=O)cs1 + ClCl → CC(=O)Nc1csc(SCCl)n1 + Cl: -106.3; -101.9
CSc1nc(S(C)(=O)=O)cs1 + ClCl → CS(=O)(=O)c1csc(SCCl)n1 + Cl: -105.4; -100.8
CSc1nc(S(C)(=O)=O)cs1 + ClCl → CSc1nc(S(C)(=O)=O)c(Cl)s1 + Cl: -86.7; -84.3
CSc1nc(S(C)(=O)=O)cs1 + O[N+](=O)[O-] → CSc1nc(S(C)(=O)=O)c([N+](=O)[O-])s1 + O: -66.5; -59.3
CSc1nc(S(C)(=O)=O)cs1 + OO → CS(=O)c1nc(S(C)(=O)=O)cs1 + O: -195.9; -189.4
CSc1nc(S(C)(=O)=O)cs1 + ClCl → CSc1nc(S(=O)(=O)CCl)cs1 + Cl: -96.9; -93.5
CSc1nc(S)cs1 + ClCl → CSc1nc(S)c(Cl)s1 + Cl: -105.0; -100.2
CSc1nc(S)cs1 + OO → CS(=O)c1nc(S)cs1 + O: -198.6; -192.0
CSc1nc(S)cs1 + O[N+](=O)[O-] → CSc1nc(S)c([N+](=O)[O-])s1 + O: -113.3; -102.2
CSc1nc(S)cs1 + ClCl → Sc1csc(SCCl)n1 + Cl: -105.1; -101.2
Cc1csc(-c2ccccc2)n1 + ClCl → Cc1csc(-c2cccc(Cl)c2)n1 + Cl: -122.3; -119.8
Cc1csc(-c2ccccc2)n1 + ClCl → ClCc1csc(-c2ccccc2)n1 + Cl: -108.3; -105.6
Cc1csc(-c2ccccc2)n1 + O[N+](=O)[O-] → Cc1csc(-c2ccccc2[N+](=O)[O-])n1 + O: -100.3; -94.2
Cc1csc(-c2ccccc2)n1 + ClCl → Cc1nc(-c2ccccc2)sc1Cl + Cl: -105.1; -104.2
Cc1csc(-c2ccccc2)n1 + O[N+](=O)[O-] → Cc1csc(-c2ccc([N+](=O)[O-])cc2)n1 + O: -126.9; -121.3
Cc1csc(C(=O)O)n1 + ClCl → O=C(O)c1nc(CCl)cs1 + Cl: -104.5; -102.2
Cc1csc(C(=O)O)n1 + C → Cc1csc(C)n1 + O=CO: 27.4; 15.4
Cc1csc(C(=O)O)n1 + CN → CNC(=O)c1nc(C)cs1 + O: -44.2; -43.2
Cc1csc(C(=O)O)n1 + CO → COC(=O)c1nc(C)cs1 + O: -13.5; -10.0
Cc1csc(C(=O)O)n1 → Cc1cscn1 + O=C=O: -21.5; -66.5
Cc1csc(C(=O)O)n1 + O[N+](=O)[O-] → Cc1nc(C(=O)O)sc1[N+](=O)[O-] + O: -93.4; -87.8
Cc1csc(C(C)(C)C)n1 + O[N+](=O)[O-] → Cc1nc(C(C)(C)C)sc1[N+](=O)[O-] + O: -104.7; -99.1
Cc1csc(C(C)(C)C)n1 + C → CC(C)C + Cc1csc(C)n1: 21.6; 10.4
Cc1csc(C(C)(C)C)n1 + ClCl → CC(C)(C)c1nc(CCl)cs1 + Cl: -107.9; -105.3
Cc1csc(C(C)(C)C)n1 + ClCl → Cc1csc(C(C)(C)CCl)n1 + Cl: -120.0; -117.4
Cc1csc(C(F)(F)F)n1 + O[N+](=O)[O-] → Cc1nc(C(F)(F)F)sc1[N+](=O)[O-] + O: -93.9; -88.3
Cc1csc(C(F)(F)F)n1 + C → Cc1csc(C)n1 + FC(F)F: -5.1; -14.9
Cc1csc(C(F)(F)F)n1 + ClCl → FC(F)(F)c1nc(CCl)cs1 + Cl: -107.4; -104.8
Cc1csc(C)n1 + ClCl → Cc1csc(CCl)n1 + Cl: -105.7; -101.9
Cc1csc(C)n1 + O[N+](=O)[O-] → Cc1nc(C)c([N+](=O)[O-])s1 + O: -105.8; -100.5
Cc1csc(C)n1 + ClCl → Cc1nc(CCl)cs1 + Cl: -108.9; -107.2